Calculated electron affinities of radicals (gas phase, 298.15 K, from a machine-learned potential, ±0.02 eV)

| radical | anion | electron affinity (eV) |
| --- | --- | --- |
| CC(C)C1C=CC([NH])C=C1 | CC(C)C1C=CC([NH-])C=C1 | 1.135 |